# Enthalpies of isomers of C4H7BrF2O2 (computed, gas phase, 298.15 K, ±0.008 eV)

| isomer | enthalpy above the lowest of these (eV) |
| --- | --- |
| O[C@H](Br)[C@@H](O)CC(F)F | 0.070 |
| O[C@@H](Br)[C@@H](O)CC(F)F | 0.000 |